Conformers (calculated, isolated molecules, atoms numbered as in the SMILES, hydrogens last, machine-learned potential, ±0.4 kJ/mol):

CC(=O)N1CCO[C@H](C)C1:

| conformer | shape | energy above the lowest (kJ/mol) |
| --- | --- | --- |
| 1 | C1-C2-N4-C5 175° | 0.00 |
| 2 | C1-C2-N4-C5 -7° | 0.07 |
| 3 | C1-C2-N4-C5 177° | 8.60 |
| 4 | C1-C2-N4-C5 -8° | 8.87 |

CS(=O)(=O)[C@H]1CO[C@H](C2CC2)C1:

| conformer | shape | energy above the lowest (kJ/mol) |
| --- | --- | --- |
| 1 | C1-S2-C5-C6 173°; O7-C8-C9-C10 156° | 0.00 |
| 2 | C1-S2-C5-C6 62°; O7-C8-C9-C10 156° | 0.46 |
| 3 | C1-S2-C5-C6 173°; O7-C8-C9-C10 33° | 1.67 |
| 4 | C1-S2-C5-C6 -58°; O7-C8-C9-C10 38° | 3.13 |
| 5 | C1-S2-C5-C6 179°; O7-C8-C9-C10 31° | 5.60 |

CS(=O)(=O)[C@H]1CO[C@@H](C2CC2)C1:

| conformer | shape | energy above the lowest (kJ/mol) |
| --- | --- | --- |
| 1 | C1-S2-C5-C6 -56°; O7-C8-C9-C10 35° | 0.00 |
| 2 | C1-S2-C5-C6 -51°; O7-C8-C9-C10 156° | 3.78 |
| 3 | C1-S2-C5-C6 -178°; O7-C8-C9-C10 40° | 4.08 |
| 4 | C1-S2-C5-C6 66°; O7-C8-C9-C10 -84° | 5.42 |
| 5 | C1-S2-C5-C6 63°; O7-C8-C9-C10 -32° | 6.77 |

CCc1cc([Si](C)(C)C)c(F)cc1O:

| conformer | shape | energy above the lowest (kJ/mol) |
| --- | --- | --- |
| 1 | C1-C2-C3-C4 -100°; C4-C5-Si6-C7 0°; C12-C13-O14-H31 -1° | 0.00 |
| 2 | C1-C2-C3-C4 -100°; C4-C5-Si6-C7 -119°; C12-C13-O14-H31 -178° | 1.04 |
| 3 | C1-C2-C3-C4 1°; C4-C5-Si6-C7 121°; C12-C13-O14-H31 0° | 2.39 |
| 4 | C1-C2-C3-C4 0°; C4-C5-Si6-C7 0°; C12-C13-O14-H31 -180° | 2.40 |

C1C[C@H]2COS[C@H]2C1:

| conformer | shape | energy above the lowest (kJ/mol) |
| --- | --- | --- |
| 1 | differs in other angles | 0.00 |
| 2 | differs in other angles | 0.71 |

18
C1C[C@H]2COS[C@H]2C1 conformer 1, 0.00 kJ/mol
C -0.11 -1.56 -0.00
C 1.01 -0.70 -0.58
C 0.61 0.73 -0.21
C -0.28 1.39 -1.28
O -1.20 2.24 -0.61
S -1.85 1.33 0.63
C -0.25 0.59 1.08
C -0.37 -0.91 1.35
H -1.00 -1.48 -0.62
H 0.16 -2.61 0.07
H 1.15 -0.83 -1.66
H 1.96 -0.96 -0.10
H 1.47 1.37 -0.02
H -0.82 0.62 -1.84
H 0.28 2.01 -1.97
H 0.18 1.14 1.91
H 0.40 -1.20 2.07
H -1.34 -1.18 1.78

18
C1C[C@H]2COS[C@H]2C1 conformer 2, 0.71 kJ/mol
C -1.19 0.90 -0.96
C 0.19 1.21 -0.41
C 0.86 -0.16 -0.25
C 1.77 -0.28 0.97
O 0.93 -0.60 2.08
S 0.01 -1.90 1.58
C -0.33 -1.15 -0.03
C -1.61 -0.30 -0.12
H -1.12 0.61 -2.01
H -1.89 1.74 -0.89
H 0.78 1.89 -1.03
H 0.09 1.67 0.58
H 1.40 -0.43 -1.16
H 2.51 -1.07 0.83
H 2.26 0.66 1.21
H -0.33 -1.95 -0.77
H -1.87 0.04 0.89
H -2.45 -0.86 -0.52

O=C1C[C@H](F)CN1CO:

| conformer | shape | energy above the lowest (kJ/mol) |
| --- | --- | --- |
| 1 | C6-N7-C8-O9 84°; N7-C8-O9-H17 72° | 0.00 |
| 2 | C6-N7-C8-O9 -70°; N7-C8-O9-H17 -70° | 3.05 |
| 3 | C6-N7-C8-O9 -82°; N7-C8-O9-H17 -73° | 4.68 |
| 4 | C6-N7-C8-O9 96°; N7-C8-O9-H17 70° | 7.69 |
| 5 | C6-N7-C8-O9 63°; N7-C8-O9-H17 172° | 10.91 |

17
O=C1C[C@H](F)CN1CO conformer 1, 0.00 kJ/mol
O 1.37 -1.77 0.36
C 0.93 -0.66 0.12
C 1.61 0.47 -0.63
C 0.65 1.64 -0.49
F 1.02 2.40 0.61
C -0.70 0.99 -0.20
N -0.33 -0.25 0.45
C -1.28 -1.21 0.94
O -1.72 -2.09 -0.06
H 2.59 0.69 -0.22
H 1.72 0.16 -1.67
H 0.63 2.30 -1.35
H -1.30 1.63 0.45
H -1.25 0.81 -1.13
H -2.16 -0.68 1.30
H -0.81 -1.75 1.76
H -0.98 -2.68 -0.25

17
O=C1C[C@H](F)CN1CO conformer 2, 3.05 kJ/mol
O 0.25 0.48 2.29
C 0.40 0.45 1.09
C 1.08 1.48 0.21
C 0.56 1.18 -1.18
F -0.60 1.92 -1.38
C 0.20 -0.30 -1.15
N -0.03 -0.56 0.26
C -0.77 -1.69 0.74
O -2.15 -1.59 0.47
H 2.16 1.33 0.28
H 0.85 2.49 0.54
H 1.24 1.44 -1.98
H 1.01 -0.91 -1.54
H -0.71 -0.48 -1.73
H -0.57 -1.76 1.81
H -0.43 -2.59 0.24
H -2.51 -0.89 1.02

17
O=C1C[C@H](F)CN1CO conformer 3, 4.68 kJ/mol
O -1.37 0.77 1.64
C -0.57 0.13 1.00
C 0.56 -0.74 1.52
C 1.09 -1.43 0.28
F 2.46 -1.62 0.33
C 0.72 -0.49 -0.86
N -0.51 0.10 -0.37
C -1.29 1.06 -1.12
O -0.79 2.37 -0.99
H 1.33 -0.08 1.93
H 0.22 -1.41 2.31
H 0.64 -2.41 0.14
H 0.56 -1.00 -1.80
H 1.51 0.26 -0.99
H -1.24 0.80 -2.17
H -2.31 1.00 -0.76
H -1.01 2.67 -0.10

17
O=C1C[C@H](F)CN1CO conformer 4, 7.69 kJ/mol
O -0.53 -0.16 2.20
C 0.07 -0.14 1.15
C 1.40 -0.78 0.82
C 1.37 -0.89 -0.70
F 2.62 -0.74 -1.26
C 0.44 0.25 -1.15
N -0.37 0.50 0.02
C -1.66 1.13 0.02
O -2.71 0.19 0.01
H 2.20 -0.11 1.12
H 1.52 -1.73 1.33
H 0.99 -1.85 -1.02
H 1.04 1.12 -1.43
H -0.18 -0.04 -2.00
H -1.75 1.72 -0.89
H -1.73 1.77 0.89
H -2.72 -0.22 0.87